# Conformers, calculated (gas phase, atoms numbered as in the SMILES, hydrogens last, ±0.1 kcal/mol)

## C[C@@H](c1ncccn1)[C@@H]1C[C@@H]2CNC[C@H]3O[C@H](CN)CC[C@]23O1

conformer: shape, relative energy (kcal/mol)
1: C1-C2-C3-N4 59°; C1-C2-C9-C10 180°; O16-C17-C18-N19 55°; C17-C18-N19-H44 -52°, 0.00
2: C1-C2-C3-N4 51°; C1-C2-C9-C10 178°; O16-C17-C18-N19 61°; C17-C18-N19-H44 -57°, 0.59
3: C1-C2-C3-N4 57°; C1-C2-C9-C10 179°; O16-C17-C18-N19 -61°; C17-C18-N19-H44 -66°, 0.93
4: C1-C2-C3-N4 42°; C1-C2-C9-C10 -63°; O16-C17-C18-N19 -62°; C17-C18-N19-H44 63°, 1.00
5: C1-C2-C3-N4 -128°; C1-C2-C9-C10 178°; O16-C17-C18-N19 167°; C17-C18-N19-H44 -71°, 1.07

## C[C@@H](c1nccnc1B(O)O)[C@@H]1C[C@@H](Cl)[C@@](S)(OC(F)(F)F)C1

1: C1-C2-C3-N4 89°; N7-C8-B9-O10 -179°; C8-B9-O10-H30 180°; C8-B9-O11-H31 0°; C1-C2-C12-C13 179°; hydrogen bond O11-H···N7 2.13 Å, 0.00
2: C1-C2-C3-N4 82°; N7-C8-B9-O10 2°; C8-B9-O10-H30 0°; C8-B9-O11-H31 180°; C1-C2-C12-C13 -174°; hydrogen bond O10-H···N7 2.13 Å, 0.11
3: C1-C2-C3-N4 46°; N7-C8-B9-O10 -2°; C8-B9-O10-H30 0°; C8-B9-O11-H31 -180°; C1-C2-C12-C13 -64°; hydrogen bond O10-H···N7 2.12 Å, 0.32
4: C1-C2-C3-N4 32°; N7-C8-B9-O10 -2°; C8-B9-O10-H30 1°; C8-B9-O11-H31 -179°; C1-C2-C12-C13 57°; hydrogen bond O10-H···N7 2.14 Å, 0.40
5: C1-C2-C3-N4 94°; N7-C8-B9-O10 0°; C8-B9-O10-H30 0°; C8-B9-O11-H31 180°; C1-C2-C12-C13 -57°; hydrogen bond O10-H···N7 2.13 Å, 2.16